Computed positions (Å) and forces (eV/Å, ±0.009), distorted molecules. Atoms in the order of the SMILES, hydrogens last

OCCC[C@@H](O)[C@H](O)OC(F)(F)F

Energy above the relaxed shape: 6.62 eV

{"atoms": ["O", "C", "C", "C", "C", "O", "C", "O", "O", "C", "F", "F", "F", "H", "H", "H", "H", "H", "H", "H", "H", "H", "H", "H"],
 "positions": [[1.75, 0.31, 2.56], [0.88, -0.91, 2.55], [-0.55, -0.52, 2.45], [-0.73, 0.48, 1.09], [-0.21, -0.33, -0.2], [-0.76, -1.46, -0.5], [-0.39, 0.62, -1.43], [-1.86, 0.76, -1.59], [0.13, -0.01, -2.33], [0.74, 0.8, -3.39], [1.57, 1.72, -2.79], [-0.32, 1.55, -3.89], [1.19, 0.01, -4.24], [2.66, 0.01, 2.79], [0.92, -1.53, 3.49], [1.2, -1.65, 1.73], [-0.92, 0.03, 3.25], [-1.14, -1.38, 2.24], [-0.02, 1.36, 1.36], [-2.02, 0.55, 0.96], [0.86, -0.38, -0.12], [-0.41, -1.78, -1.06], [0.0, 1.74, -1.27], [-2.19, -0.05, -1.54]],
 "forces": [[-0.37, -2.07, 0.29], [1.38, -1.07, 0.72], [0.64, 1.79, -4.68], [-1.86, -2.88, 1.37], [1.33, 7.49, 1.94], [-15.05, 7.63, 20.64], [-5.41, 6.07, 8.82], [3.51, 6.08, -0.74], [6.36, -3.12, -10.19], [-5.06, 2.25, 4.16], [-0.17, -1.83, -1.7], [2.08, -0.92, -0.03], [1.76, -0.68, -1.51], [-0.94, 0.26, -0.22], [0.71, 0.87, -0.59], [-0.45, 1.39, 0.88], [-0.48, 0.79, 1.66], [-0.54, -0.84, 0.13], [-1.9, -1.12, -1.12], [4.07, 0.68, 0.38], [1.03, -0.28, 0.41], [12.6, -12.18, -20.86], [-0.96, -2.65, -0.13], [-2.28, -5.66, 0.39]]}

C=C[C@@H](COC)S/C=C\CCl

Energy above the relaxed shape: 1.23 eV

{"atoms": ["C", "C", "C", "C", "O", "C", "S", "C", "C", "C", "Cl", "H", "H", "H", "H", "H", "H", "H", "H", "H", "H", "H", "H", "H"],
 "positions": [[1.17, 0.24, 2.75], [0.48, 0.84, 1.75], [-0.29, -0.07, 0.78], [-1.79, 0.41, 0.73], [-1.91, 1.66, 0.24], [-3.19, 2.2, 0.21], [0.39, 0.07, -0.85], [1.78, -0.84, -0.62], [2.48, -1.54, -1.6], [1.94, -1.63, -2.95], [1.89, -3.41, -3.42], [1.8, 0.95, 3.38], [1.23, -0.83, 2.95], [0.42, 1.84, 1.61], [-0.3, -1.05, 1.02], [-2.26, 0.31, 1.72], [-2.33, -0.34, 0.03], [-3.24, 3.17, -0.26], [-3.75, 1.52, -0.58], [-3.71, 2.02, 1.16], [2.23, -0.71, 0.36], [3.37, -2.1, -1.36], [2.62, -1.32, -3.76], [0.9, -1.37, -3.14]],
 "forces": [[1.07, 2.14, 0.51], [-0.04, -5.27, 0.58], [-1.53, 4.73, 0.63], [-0.47, -3.05, -0.78], [1.52, 2.34, -0.28], [-1.82, -3.27, -1.91], [-1.04, 0.9, -1.62], [2.98, -1.72, -1.25], [-1.73, 1.57, 2.29], [0.82, -1.71, -1.71], [-0.06, -0.4, 0.08], [-0.95, -1.34, -0.57], [-0.12, 0.47, -0.26], [0.0, 2.86, -0.45], [0.11, -2.85, 1.11], [0.3, -0.04, -0.05], [0.55, 0.91, 0.96], [0.45, 0.45, 0.63], [0.38, 1.1, 1.31], [0.12, 0.76, -0.15], [0.06, -0.34, 0.11], [-0.09, 0.33, -0.06], [-0.47, 0.64, 0.56], [-0.03, 0.8, 0.34]]}

C=CO[C@@H]([SiH3])/C=C\[Si](C)(C)C

Energy above the relaxed shape: 5.54 eV

{"atoms": ["C", "C", "O", "C", "Si", "C", "C", "Si", "C", "C", "C", "H", "H", "H", "H", "H", "H", "H", "H", "H", "H", "H", "H", "H", "H", "H", "H", "H", "H"],
 "positions": [[-0.46, 2.89, -0.88], [0.81, 3.23, -0.27], [1.73, 2.46, 0.06], [1.32, 1.04, 0.28], [3.1, 0.3, 0.85], [0.16, 0.9, 1.2], [-0.65, -0.08, 1.34], [-1.03, -1.46, -0.12], [-2.36, -2.47, 0.76], [0.44, -2.37, -0.59], [-1.78, -0.57, -1.6], [-0.86, 2.08, -0.84], [-1.0, 3.69, -1.37], [1.07, 4.4, -0.53], [0.95, 0.77, -0.67], [4.04, 0.62, -0.15], [3.36, 0.97, 2.2], [2.74, -1.22, 1.07], [0.31, 1.49, 2.16], [-1.37, -0.04, 2.28], [-3.22, -1.98, 1.08], [-2.59, -3.24, -0.07], [-1.92, -2.99, 1.66], [0.25, -3.3, -1.19], [1.26, -1.71, -1.08], [1.04, -2.73, 0.33], [-1.99, -1.18, -2.15], [-2.53, 0.1, -1.23], [-0.92, 0.02, -2.23]],
 "forces": [[7.58, 10.07, 1.43], [-6.55, 4.96, -5.68], [2.97, -2.93, 2.71], [1.23, 0.89, -0.11], [-3.46, -0.82, 1.8], [3.78, 3.2, 3.45], [-4.14, -3.83, -0.57], [-1.47, 2.93, 2.69], [2.6, -2.7, -1.77], [3.7, -1.45, 0.19], [7.63, 12.28, 9.66], [-4.42, -9.5, 0.48], [0.03, 0.22, 0.31], [-0.06, -3.09, 1.23], [0.16, -0.9, -1.39], [0.97, 0.12, -0.85], [0.06, -0.45, -0.9], [0.81, 1.35, -0.27], [-0.3, 0.1, -1.32], [1.5, -0.32, -1.92], [-1.68, 1.14, 0.28], [-0.19, 0.69, 1.63], [-0.36, 0.23, -0.95], [0.22, 1.09, 0.35], [-1.66, -1.07, 0.36], [-1.19, 0.38, -1.16], [-5.38, -11.97, -11.18], [-0.51, 0.29, -0.31], [-1.88, -0.93, 1.82]]}

C[S@@](=O)[C@H](O)/C=C\C(=O)CN

Energy above the relaxed shape: 0.23 eV

{"atoms": ["C", "S", "O", "C", "O", "C", "C", "C", "O", "C", "N", "H", "H", "H", "H", "H", "H", "H", "H", "H", "H", "H"],
 "positions": [[2.43, 0.27, -1.56], [1.12, -0.94, -1.54], [1.75, -2.23, -2.01], [1.19, -1.23, 0.34], [2.14, -2.22, 0.53], [-0.18, -1.61, 0.83], [-1.27, -0.84, 0.9], [-1.23, 0.59, 0.55], [-0.27, 1.17, 0.06], [-2.48, 1.43, 0.85], [-2.5, 2.77, 0.49], [3.3, -0.1, -1.05], [2.07, 1.2, -1.13], [2.69, 0.41, -2.62], [1.45, -0.25, 0.79], [2.24, -2.64, -0.31], [-0.25, -2.69, 1.07], [-2.2, -1.29, 1.24], [-3.35, 0.87, 0.36], [-2.68, 1.29, 1.93], [-2.36, 2.88, -0.51], [-1.72, 3.23, 0.89]],
 "forces": [[-0.05, 0.44, -1.1], [0.19, -0.5, 0.51], [-0.15, 0.29, -0.08], [-0.67, 1.05, 0.48], [-0.29, 0.86, 1.27], [0.31, -1.11, -0.44], [0.13, -0.07, 0.07], [-0.36, 1.17, -0.18], [0.19, -0.58, 0.04], [-1.26, -3.21, 0.3], [-0.31, 1.11, -1.09], [0.37, -0.31, 0.44], [-0.08, -0.04, 0.03], [-0.15, 0.04, 0.4], [0.26, -0.65, -0.33], [0.25, -0.76, -1.3], [-0.08, 0.57, 0.05], [0.19, 0.32, -0.07], [0.9, 0.68, 0.49], [0.0, 0.2, -0.15], [-0.17, -0.11, 0.1], [0.78, 0.61, 0.58]]}

CC(=O)N[C@@H]1CC[C@@H](c2ccncc2)C1=O

Energy above the relaxed shape: 0.36 eV

{"atoms": ["C", "C", "O", "N", "C", "C", "C", "C", "C", "C", "C", "N", "C", "C", "C", "O", "H", "H", "H", "H", "H", "H", "H", "H", "H", "H", "H", "H", "H", "H"],
 "positions": [[-0.18, -1.32, 4.83], [-0.82, -1.0, 3.5], [-2.02, -0.89, 3.36], [-0.06, -0.91, 2.44], [-0.44, -0.48, 1.17], [-1.22, -1.5, 0.33], [-1.16, -0.85, -1.06], [0.29, -0.37, -1.19], [0.57, 0.79, -2.12], [-0.39, 1.25, -3.02], [-0.08, 2.3, -3.87], [1.11, 2.91, -3.89], [2.03, 2.46, -3.03], [1.81, 1.41, -2.15], [0.72, -0.13, 0.26], [1.82, 0.19, 0.64], [-0.19, -2.4, 4.97], [0.84, -0.96, 4.9], [-0.78, -0.87, 5.62], [1.02, -0.76, 2.62], [-1.07, 0.41, 1.26], [-0.69, -2.45, 0.34], [-2.23, -1.64, 0.7], [-1.84, 0.0, -1.09], [-1.45, -1.53, -1.86], [0.91, -1.21, -1.51], [-1.38, 0.81, -3.06], [-0.81, 2.67, -4.57], [2.99, 2.96, -3.05], [2.6, 1.09, -1.48]],
 "forces": [[0.14, -0.02, -0.14], [-1.71, -0.09, 0.74], [-0.88, 0.05, 0.53], [6.8, 0.23, 0.53], [-1.33, 0.14, -0.89], [-0.03, 0.14, -0.28], [-0.05, -0.06, -0.03], [-0.03, 0.0, 0.05], [0.02, 0.01, 0.01], [-0.04, 0.0, -0.02], [-0.02, -0.01, 0.0], [0.02, 0.01, 0.0], [0.01, 0.0, 0.0], [-0.01, 0.01, -0.01], [0.18, -0.06, 0.19], [-0.05, -0.02, 0.02], [0.0, 0.03, -0.02], [0.02, 0.0, 0.02], [-0.02, 0.02, -0.03], [-2.97, -0.5, -0.56], [-0.07, 0.1, -0.2], [0.01, 0.01, 0.02], [-0.02, 0.0, 0.03], [0.0, -0.01, 0.0], [0.01, 0.01, 0.0], [0.0, 0.01, 0.02], [0.02, 0.0, 0.0], [0.0, 0.0, 0.01], [-0.01, -0.01, 0.0], [0.01, 0.0, 0.01]]}

COc1ccc(C(=O)CCC(=O)S)cc1

Energy above the relaxed shape: 0.56 eV

{"atoms": ["C", "O", "C", "C", "C", "C", "C", "O", "C", "C", "C", "O", "S", "C", "C", "H", "H", "H", "H", "H", "H", "H", "H", "H", "H", "H", "H"],
 "positions": [[-0.28, -4.95, 1.33], [0.76, -3.92, 1.42], [0.45, -2.77, 0.84], [-0.74, -2.43, 0.17], [-0.94, -1.16, -0.36], [0.07, -0.16, -0.23], [-0.21, 1.15, -0.84], [-1.24, 1.38, -1.34], [0.89, 2.19, -0.66], [0.45, 3.53, -1.27], [-0.7, 4.16, -0.42], [-0.86, 3.93, 0.72], [-1.71, 5.28, -1.39], [1.27, -0.56, 0.47], [1.41, -1.82, 0.97], [-0.49, -5.22, 0.29], [-1.22, -4.62, 1.79], [0.13, -5.8, 1.82], [-1.52, -3.17, 0.11], [-1.82, -0.92, -0.82], [1.14, 2.33, 0.37], [1.8, 1.85, -1.17], [0.11, 3.43, -2.31], [1.23, 4.26, -1.24], [-2.43, 5.65, -0.34], [2.03, 0.21, 0.57], [2.36, -2.03, 1.51]],
 "forces": [[0.38, 0.79, -0.3], [-1.52, -1.99, 0.06], [-0.9, 0.69, -0.64], [0.06, -0.55, 0.33], [3.15, -0.01, 1.5], [0.14, -2.55, 0.64], [3.83, -0.34, 2.52], [-3.35, 1.0, -2.0], [-0.15, 0.83, -1.5], [-1.39, -0.54, 0.78], [1.04, -0.18, -3.04], [-0.4, -0.35, 2.42], [0.03, 0.0, 0.04], [-1.78, 1.83, -1.49], [2.44, 1.05, 0.87], [0.15, 0.2, -0.02], [0.42, 0.01, 0.08], [0.13, -0.42, 0.45], [-0.2, 0.02, -0.18], [-2.09, 0.54, -1.16], [-0.02, -0.07, 0.6], [-0.19, -0.06, 0.1], [0.07, -0.05, 0.13], [0.88, 0.57, -0.06], [-0.11, 0.08, 0.06], [0.19, -0.33, 0.18], [-0.8, -0.17, -0.38]]}